A distorted molecule, calculated positions (Å), displacements from the relaxed shape (Å), forces (kcal/mol/Å, ±0.2) and work on the way back, half of force times distance (kcal/mol). Atoms in the order of the SMILES, hydrogens last

C/C(=N\O)OC(F)(F)F

Positions:
C1 1.323 0.300 1.108
C2 0.279 0.140 0.196
N3 -0.634 0.868 -0.166
O4 -0.404 2.291 0.578
O5 0.126 -0.989 -0.400
C6 -0.957 -1.381 -1.207
F7 -0.912 -0.612 -2.321
F8 -2.137 -1.146 -0.769
F9 -0.743 -2.720 -1.608
H10 0.966 0.564 2.011
H11 2.092 0.930 0.853
H12 1.885 -0.729 1.132
H13 -0.956 2.740 0.351

Displacements:
C1 -0.029 0.087 -0.040
C2 0.072 0.028 -0.010
N3 -0.019 -0.155 -0.051
O4 -0.114 0.084 0.010
O5 0.049 0.153 -0.054
C6 -0.037 0.020 0.032
F7 -0.085 0.050 0.011
F8 -0.012 0.092 -0.052
F9 0.040 -0.049 -0.026
H10 -0.026 0.041 -0.116
H11 0.045 -0.043 0.053
H12 0.029 0.015 -0.092
H13 0.015 -0.066 0.093

Forces:
C1 78.7 -105.7 -8.8
C2 -27.8 29.8 -14.7
N3 -61.7 176.6 24.9
O4 430.2 -399.8 158.1
O5 0.8 -168.3 -41.7
C6 50.8 21.2 -61.9
F7 14.8 -25.3 -3.7
F8 -18.7 -32.3 36.8
F9 -14.5 73.8 36.9
H10 -25.5 17.7 72.1
H11 30.7 45.8 -22.8
H12 -27.8 39.6 10.3
H13 -430.1 327.0 -185.4

Work:
C1 5.6
C2 0.5
N3 13.7
O4 40.5
O5 11.7
C6 1.7
F7 1.3
F8 2.3
F9 2.6
H10 3.5
H11 0.9
H12 0.6
H13 22.6

Sum of the work: 107.6 kcal/mol. Energy above the relaxed shape: 96.2 kcal/mol